Geometry of FC(F)(F)c1ccc([C@@H]2CC[C@H](CCl)CC2)cc1, C14H16ClF3, calculated (gas phase, Å, at the energy minimum)

34
C14H16ClF3
C -0.2785 0.0563 1.1553
C -0.5094 0.0021 2.5247
H 2.4772 0.3130 -0.7655
H 0.0347 1.1081 -3.5169
C -0.3236 1.3778 -2.5140
C 0.9229 -2.0090 1.2809
H 1.5789 2.2626 -2.0380
H -1.0737 0.7868 3.0069
F 0.8104 -0.5596 5.4139
H -1.7294 0.5532 -1.1063
H -1.1778 -1.8249 -1.4885
F -1.3175 -0.4271 5.1324
H 1.3108 -1.8801 -1.1490
H 1.0759 -2.9044 3.2257
H 2.0535 -0.0882 -2.4209
H -1.9032 2.5819 -3.3734
Cl -1.7317 3.3296 -1.1631
C 0.4446 -0.9492 0.5039
C 0.6990 -2.0725 2.6486
C 0.7418 -0.9630 -0.9806
C -0.5054 -1.0571 -1.8737
F -0.3549 -2.3541 5.2087
H -0.3937 3.4667 -3.0771
H -0.6752 0.8969 0.6087
C 0.8994 1.5209 -1.6115
C 1.6359 0.1957 -1.4501
H -0.1721 -1.3927 -2.8605
H 0.5952 1.9099 -0.6401
C -0.2263 -1.1012 4.7551
C -1.0572 2.6928 -2.6999
H -2.0577 0.1310 -2.7678
C -0.0222 -1.0619 3.2720
H 1.4814 -2.8021 0.8014
C -1.2520 0.2617 -2.0415

Rotational constants (GHz): 0.688, 0.174, 0.151